Calculated conformers (isolated molecules, atoms numbered as in the SMILES, hydrogens last, ±0.004 eV):

C#C/C=N/CNC(C)=O

conformer	shape	energy above the lowest (eV)
1	C3-N4-C5-N6 110°; N4-C5-N6-C7 -79°; C5-N6-C7-C8 169°	0.000
2	C3-N4-C5-N6 111°; N4-C5-N6-C7 -79°; C5-N6-C7-C8 172°	0.006
3	C3-N4-C5-N6 137°; N4-C5-N6-C7 -162°; C5-N6-C7-C8 -180°	0.076
4	C3-N4-C5-N6 138°; N4-C5-N6-C7 -174°; C5-N6-C7-C8 -177°	0.076
5	C3-N4-C5-N6 124°; N4-C5-N6-C7 72°; C5-N6-C7-C8 17°	0.131

c1ncc2c(n1)CCCCOC2

conformer	shape	energy above the lowest (eV)
1	differs in other angles	0.000
2	differs in other angles	0.013
3	differs in other angles	0.127

C[S@@](=O)[C@@H](O)/C=C/S

conformer	shape	energy above the lowest (eV)
1	C1-S2-C4-O5 -70°; S2-C4-O5-H13 -37°; S2-C4-C6-C7 -115°; C6-C7-S8-H16 -1°; hydrogen bond O5-H···O3 2.01 Å	0.000
2	C1-S2-C4-O5 -70°; S2-C4-O5-H13 -36°; S2-C4-C6-C7 -115°; C6-C7-S8-H16 170°; hydrogen bond O5-H···O3 2.00 Å	0.003
3	C1-S2-C4-O5 -72°; S2-C4-O5-H13 -35°; S2-C4-C6-C7 98°; C6-C7-S8-H16 1°; hydrogen bond O5-H···O3 2.00 Å	0.027
4	C1-S2-C4-O5 -72°; S2-C4-O5-H13 -35°; S2-C4-C6-C7 95°; C6-C7-S8-H16 -162°; hydrogen bond O5-H···O3 2.00 Å	0.032

C[S@@](=O)[C@@H](O)/C=C\S

conformer	shape	energy above the lowest (eV)
1	C1-S2-C4-O5 -70°; S2-C4-O5-H13 -37°; S2-C4-C6-C7 85°; C6-C7-S8-H16 158°; hydrogen bond O5-H···O3 2.02 Å	0.000
2	C1-S2-C4-O5 -71°; S2-C4-O5-H13 -35°; S2-C4-C6-C7 -105°; C6-C7-S8-H16 -6°; hydrogen bond O5-H···O3 1.95 Å	0.015
3	C1-S2-C4-O5 -70°; S2-C4-O5-H13 -38°; S2-C4-C6-C7 80°; C6-C7-S8-H16 -17°; hydrogen bond O5-H···O3 2.03 Å	0.018
4	C1-S2-C4-O5 61°; S2-C4-O5-H13 86°; S2-C4-C6-C7 88°; C6-C7-S8-H16 -35°	0.133

C[S@@](=O)[C@H](O)/C=C/S

conformer	shape	energy above the lowest (eV)
1	C1-S2-C4-O5 -75°; S2-C4-O5-H13 -31°; S2-C4-C6-C7 114°; C6-C7-S8-H16 2°; hydrogen bond O5-H···O3 1.91 Å	0.000
2	C1-S2-C4-O5 -75°; S2-C4-O5-H13 -31°; S2-C4-C6-C7 113°; C6-C7-S8-H16 -172°; hydrogen bond O5-H···O3 1.91 Å	0.005
3	C1-S2-C4-O5 -155°; S2-C4-O5-H13 41°; S2-C4-C6-C7 -110°; C6-C7-S8-H16 -1°; hydrogen bond O5-H···O3 2.11 Å	0.024
4	C1-S2-C4-O5 -73°; S2-C4-O5-H13 -33°; S2-C4-C6-C7 -115°; C6-C7-S8-H16 159°; hydrogen bond O5-H···O3 1.95 Å	0.047
5	C1-S2-C4-O5 -160°; S2-C4-O5-H13 44°; S2-C4-C6-C7 104°; C6-C7-S8-H16 -168°; hydrogen bond O5-H···O3 2.17 Å	0.052

O=C(O)CO[SiH2]C(F)(F)F

conformer	shape	energy above the lowest (eV)
1	O1-C2-O3-H11 0°; O1-C2-C4-O5 0°; C2-C4-O5-Si6 1°; C4-O5-Si6-C7 179°; O5-Si6-C7-F8 180°	0.000
2	O1-C2-O3-H11 -1°; O1-C2-C4-O5 -9°; C2-C4-O5-Si6 52°; C4-O5-Si6-C7 40°; O5-Si6-C7-F8 56°	0.071
3	O1-C2-O3-H11 1°; O1-C2-C4-O5 3°; C2-C4-O5-Si6 -97°; C4-O5-Si6-C7 60°; O5-Si6-C7-F8 68°	0.143
4	O1-C2-O3-H11 -2°; O1-C2-C4-O5 -177°; C2-C4-O5-Si6 -101°; C4-O5-Si6-C7 67°; O5-Si6-C7-F8 -56°	0.164
5	O1-C2-O3-H11 180°; O1-C2-C4-O5 178°; C2-C4-O5-Si6 -164°; C4-O5-Si6-C7 -68°; O5-Si6-C7-F8 -179°; hydrogen bond O3-H···O5 1.95 Å	0.169